# Computed electron affinities of radicals (isolated molecules, 298.15 K, ±0.02 eV)

radical	anion	electron affinity (eV)
CC(C)c1nc2ccc([O])cc2[nH]1	CC(C)c1nc2ccc([O-])cc2[nH]1	2.075
CC(C)C1=Nc2ccc(O)cc2[N]1	CC(C)c1nc2ccc(O)cc2[n-]1	2.886